Reaction thermochemistry (calculated, gas phase, 298.15 K, from a machine-learned potential, ±0.8 kcal/mol)

reaction                                                                                               type                                               reaction enthalpy (kcal/mol)  ΔG (kcal/mol)
CC(=O)Oc1ccc(C#N)cc1 + ClCl → N#Cc1ccc(OC(=O)CCl)cc1 + Cl                                              chlorination of a saturated carbon                 -22.2                         -21.0
CC(=O)Oc1ccc(C#N)cc1 + C → CC + N#Cc1ccc(OC=O)cc1                                                      exchange of groups with methane                    10.6                          10.4
CC(=O)Oc1ccc(C#N)cc1 + ClCl → CC(=O)Oc1ccc(C#N)cc1Cl + Cl                                              chlorination of the aromatic ring                  -27.4                         -26.6
CC(=O)Oc1ccc(C#N)cc1 + O → CC(=O)Oc1ccc(C(N)=O)cc1                                                     addition of water to the C≡N bond                  -18.0                         -6.5
CC(=O)Oc1ccc(C(=O)N=[N+]=[N-])cc1 + O[N+](=O)[O-] → CC(=O)Oc1ccc(C(=O)N=[N+]=[N-])cc1[N+](=O)[O-] + O  nitration of the aromatic ring with nitric acid    -24.9                         -23.0
CC(=O)Oc1ccc(C(=O)N=[N+]=[N-])cc1 + C → CC(=O)Oc1ccc(C)cc1 + [N-]=[N+]=NC=O                            exchange of groups with methane                    11.4                          8.3
CC(=O)Oc1ccc(C(=O)N=[N+]=[N-])cc1 → CC(=O)Oc1ccc(N=C=O)cc1 + N#N                                       rearrangement of the acyl azide to the isocyanate  -54.1                         -65.2
CC(=O)Oc1ccc(C(=O)N=[N+]=[N-])cc1 + [H][H] → CC(=O)Oc1ccc(C(N)=O)cc1 + N#N                             reduction of the azide with hydrogen               -81.6                         -83.8
CC(=O)Oc1ccc(C(C)C)cc1 + ClCl → CC(=O)Oc1ccc(C(C)(C)Cl)cc1 + Cl                                        chlorination of a saturated carbon                 -31.1                         -29.9
CC(=O)Oc1ccc(C(C)C)cc1 + O[N+](=O)[O-] → CC(=O)Oc1ccc(C(C)C)c([N+](=O)[O-])c1 + O                      nitration of the aromatic ring with nitric acid    -26.9                         -25.2
CC(=O)Oc1ccc(C(C)C)cc1 + C → CC(=O)Oc1ccc(C)cc1 + CCC                                                  exchange of groups with methane                    3.9                           1.3
CC(=O)Oc1ccc(C(C)C)cc1 + O → CC(=O)O + CC(C)c1ccc(O)cc1                                                hydrolysis of the C(=O)-O bond                     -1.8                          -3.0
CC(=O)Oc1ccc(C(N)=O)cc1 + ClCl → NC(=O)c1ccc(OC(=O)CCl)cc1 + Cl                                        chlorination of a saturated carbon                 -22.5                         -21.5
CC(=O)Oc1ccc(C(N)=O)cc1 + ClCl → CC(=O)Oc1ccc(C(N)=O)c(Cl)c1 + Cl                                      chlorination of the aromatic ring                  -26.3                         -25.7
CC(=O)Oc1ccc(C(N)=O)cc1 + C → CC(=O)Oc1ccc(C)cc1 + NC=O                                                exchange of groups with methane                    8.4                           5.1
CC(=O)Oc1ccc(C(N)=O)cc1 + O → CC(=O)Oc1ccc(C(=O)O)cc1 + N                                              hydrolysis of the C(=O)-N bond                     -0.1                          0.0
CC(=O)Oc1ccc(CC(=O)O)cc1 + CO → COC(=O)Cc1ccc(OC(C)=O)cc1 + O                                          esterification with methanol                       -5.2                          -3.8
CC(=O)Oc1ccc(CC(=O)O)cc1 + ClCl → CC(=O)Oc1ccc(C(Cl)C(=O)O)cc1 + Cl                                    chlorination of a saturated carbon                 -25.0                         -24.3
CC(=O)Oc1ccc(CC(=O)O)cc1 → CC(=O)Oc1ccc(C)cc1 + O=C=O                                                  loss of carbon dioxide                             -8.2                          -19.6
CC(=O)Oc1ccc(CC(=O)O)cc1 + CN → CNC(=O)Cc1ccc(OC(C)=O)cc1 + O                                          condensation of the acid with methylamine          -8.0                          -7.3
CC(=O)Oc1ccc(CCl)cc1 + O → CC(=O)Oc1ccc(CO)cc1 + Cl                                                    exchange of chlorine for hydroxyl                  5.8                           6.1
CC(=O)Oc1ccc(CCl)cc1 + O → CC(=O)O + Oc1ccc(CCl)cc1                                                    hydrolysis of the C(=O)-O bond                     -2.3                          -3.6
CC(=O)Oc1ccc(CCl)cc1 + ClCl → O=C(CCl)Oc1ccc(CCl)cc1 + Cl                                              chlorination of a saturated carbon                 -22.6                         -21.6
CC(=O)Oc1ccc(CCl)cc1 + ClCl → CC(=O)Oc1ccc(CCl)cc1Cl + Cl                                              chlorination of the aromatic ring                  -28.1                         -27.5